Reaction enthalpies from bond strengths (computed, isolated molecules, 298.15 K, bond dissociation enthalpies in kJ/mol, ±2 kJ/mol):

CSc1cccc(S(=O)(=O)NCBr)c1 + [H][H] → O=S(=O)(NCBr)c1ccccc1 + CS
Broken: C-S in CSc1cccc(S(=O)(=O)NCBr)c1 367.1, H-H in [H][H] 435.4
Formed: C-H in O=S(=O)(NCBr)c1ccccc1 474.1, S-H in CS 360.3
ΔH = 802.5 - 834.4 = -31.9 kJ/mol